**Geometry and vibrations, computed (isolated molecules, Å, at the energy minimum)**

**C=CCCOC(=O)/C=C/Cc1ccccc1, C14H16O2**

32
C=CCCOC(=O)/C=C/Cc1ccccc1
C -1.46 5.84 1.47
C -1.02 5.17 0.41
C -1.00 3.68 0.29
C 0.42 3.17 0.19
O 0.45 1.76 -0.07
C 0.30 0.96 1.00
O 0.17 1.38 2.13
C 0.33 -0.46 0.61
C 0.20 -1.41 1.54
C 0.20 -2.89 1.29
C 0.35 -3.28 -0.15
C -0.77 -3.43 -0.96
C -0.64 -3.76 -2.31
C 0.63 -3.95 -2.86
C 1.75 -3.80 -2.06
C 1.61 -3.47 -0.71
H -1.44 6.92 1.51
H -1.85 5.32 2.34
H -0.64 5.73 -0.44
H -1.55 3.36 -0.60
H -1.48 3.23 1.16
H 0.97 3.37 1.11
H 0.94 3.62 -0.65
H 0.44 -0.68 -0.44
H 0.09 -1.08 2.57
H -0.72 -3.30 1.70
H 1.01 -3.33 1.88
H -1.76 -3.29 -0.54
H -1.52 -3.88 -2.92
H 0.73 -4.21 -3.90
H 2.74 -3.94 -2.47
H 2.49 -3.35 -0.09

Harmonic vibrations (cm^-1): 23, 24, 39, 42, 54, 82, 105, 150, 165, 196, 218, 266, 334, 335, 339, 410, 430, 440, 496, 529, 619, 629, 645, 691, 711, 734, 769, 802, 829, 845, 860, 928, 944, 950, 952, 955, 988, 1000, 1006, 1014, 1018, 1021, 1030, 1050, 1054, 1083, 1100, 1172, 1195, 1198, 1200, 1206, 1233, 1272, 1300, 1312, 1326, 1334, 1338, 1344, 1363, 1379, 1424, 1460, 1474, 1488, 1493, 1504, 1535, 1634, 1656, 1696, 1707, 1775, 3027, 3041, 3062, 3078, 3104, 3137, 3142, 3149, 3160, 3171, 3172, 3187, 3197, 3205, 3208, 3238
Zero-point energy: 701.0 kJ/mol
Entropy at 298.15 K (vibrations below 60 cm^-1 counted as 60): 537.7 J/(mol K)
Rotational constants (GHz): 1.222, 0.183, 0.173

**C=CCCOC(=O)/C=C\Cc1ccccc1, C14H16O2**

32
C=CCCOC(=O)/C=C\Cc1ccccc1
C -4.39 0.39 -4.45
C -3.62 0.66 -3.40
C -2.48 -0.19 -2.95
C -2.76 -0.81 -1.59
O -1.64 -1.59 -1.13
C -0.65 -0.89 -0.54
O -0.70 0.31 -0.37
C 0.44 -1.80 -0.15
C 1.67 -1.40 0.21
C 2.21 -0.01 0.27
C 2.39 0.43 1.71
C 1.28 0.67 2.51
C 1.43 1.06 3.84
C 2.71 1.21 4.38
C 3.82 0.97 3.59
C 3.66 0.58 2.26
H -5.21 1.03 -4.73
H -4.21 -0.48 -5.07
H -3.83 1.54 -2.80
H -1.57 0.41 -2.86
H -2.29 -0.99 -3.67
H -2.99 -0.04 -0.85
H -3.59 -1.51 -1.65
H 0.20 -2.85 -0.17
H 2.37 -2.18 0.49
H 3.18 0.01 -0.23
H 1.54 0.68 -0.24
H 0.29 0.56 2.08
H 0.56 1.25 4.44
H 2.82 1.51 5.41
H 4.81 1.08 4.00
H 4.54 0.39 1.65

Harmonic vibrations (cm^-1): 18, 24, 27, 53, 61, 78, 111, 125, 169, 219, 272, 280, 320, 369, 390, 411, 417, 455, 496, 560, 566, 628, 648, 704, 716, 732, 761, 798, 826, 855, 862, 906, 929, 940, 941, 955, 990, 1006, 1012, 1014, 1018, 1024, 1041, 1050, 1062, 1080, 1102, 1171, 1190, 1196, 1199, 1224, 1235, 1271, 1276, 1306, 1326, 1326, 1337, 1343, 1365, 1417, 1450, 1460, 1485, 1488, 1492, 1503, 1532, 1632, 1651, 1694, 1695, 1765, 3049, 3052, 3080, 3098, 3134, 3142, 3144, 3151, 3154, 3169, 3178, 3187, 3195, 3201, 3206, 3238
Zero-point energy: 702.4 kJ/mol
Entropy at 298.15 K (vibrations below 60 cm^-1 counted as 60): 534.0 J/(mol K)
Rotational constants (GHz): 1.488, 0.180, 0.174

**C=CCCOC(=O)/C=C/N(C)C, C9H15NO2**

27
C=CCCOC(=O)/C=C/N(C)C
C -1.97 -5.03 -1.62
C -1.08 -4.04 -1.72
C -1.01 -2.86 -0.80
C -1.32 -1.58 -1.55
O -1.22 -0.44 -0.69
C 0.03 0.04 -0.50
O 1.01 -0.44 -1.04
C 0.01 1.19 0.40
C 1.19 1.79 0.68
N 1.40 2.82 1.54
C 2.61 3.60 1.42
C 0.26 3.47 2.13
H -2.70 -5.04 -0.82
H -1.98 -5.86 -2.31
H -0.36 -4.06 -2.53
H -1.72 -2.98 0.02
H -0.01 -2.78 -0.38
H -0.64 -1.45 -2.39
H -2.34 -1.58 -1.91
H -0.93 1.51 0.80
H 2.08 1.40 0.20
H 2.48 4.46 0.76
H 2.91 3.97 2.40
H 3.41 2.97 1.03
H -0.39 2.73 2.60
H 0.61 4.16 2.90
H -0.33 4.02 1.40

Harmonic vibrations (cm^-1): 34, 41, 64, 77, 106, 113, 123, 157, 192, 218, 259, 272, 306, 341, 365, 427, 451, 508, 567, 646, 728, 750, 800, 815, 875, 937, 951, 975, 1005, 1012, 1028, 1067, 1080, 1092, 1127, 1132, 1167, 1188, 1198, 1269, 1272, 1303, 1325, 1331, 1343, 1381, 1419, 1445, 1456, 1460, 1476, 1491, 1494, 1497, 1501, 1520, 1538, 1681, 1694, 1754, 3004, 3008, 3047, 3075, 3089, 3093, 3097, 3136, 3138, 3141, 3142, 3150, 3181, 3232, 3235
Zero-point energy: 607.8 kJ/mol
Entropy at 298.15 K (vibrations below 60 cm^-1 counted as 60): 497.8 J/(mol K)
Rotational constants (GHz): 3.407, 0.282, 0.272

**C=CCCOC(=O)/C=C/Oc1ccccc1, C13H14O3**

30
C=CCCOC(=O)/C=C/Oc1ccccc1
C -1.99 6.30 -0.55
C -1.77 5.15 0.08
C -1.16 3.94 -0.56
C 0.19 3.62 0.07
O 0.75 2.43 -0.49
C 0.30 1.27 0.03
O -0.50 1.21 0.93
C 0.93 0.13 -0.63
C 0.58 -1.10 -0.25
O 1.07 -2.20 -0.86
C 0.90 -3.41 -0.23
C 0.73 -4.52 -1.05
C 0.59 -5.77 -0.48
C 0.61 -5.92 0.90
C 0.79 -4.81 1.71
C 0.94 -3.55 1.15
H -1.75 6.42 -1.60
H -2.43 7.15 -0.04
H -2.03 5.06 1.13
H -1.81 3.08 -0.41
H -1.03 4.10 -1.63
H 0.09 3.50 1.15
H 0.91 4.41 -0.15
H 1.65 0.30 -1.42
H -0.14 -1.26 0.54
H 0.72 -4.38 -2.12
H 0.45 -6.64 -1.12
H 0.49 -6.90 1.34
H 0.82 -4.92 2.79
H 1.11 -2.68 1.78

Harmonic vibrations (cm^-1): 20, 32, 40, 54, 68, 80, 114, 150, 168, 233, 256, 279, 290, 332, 391, 420, 442, 456, 508, 546, 607, 623, 646, 704, 728, 753, 771, 798, 839, 843, 864, 916, 940, 950, 971, 982, 990, 1002, 1011, 1019, 1025, 1045, 1056, 1079, 1099, 1152, 1172, 1188, 1195, 1216, 1265, 1272, 1305, 1322, 1326, 1334, 1342, 1355, 1370, 1427, 1460, 1492, 1492, 1502, 1530, 1642, 1645, 1696, 1707, 1766, 3049, 3079, 3098, 3141, 3143, 3151, 3186, 3189, 3196, 3205, 3211, 3216, 3229, 3237
Zero-point energy: 637.9 kJ/mol
Entropy at 298.15 K (vibrations below 60 cm^-1 counted as 60): 531.1 J/(mol K)
Rotational constants (GHz): 2.192, 0.144, 0.141

**C=CCOC(=O)/C=C/B(O)O, C6H9BO4**

20
C=CCOC(=O)/C=C/B(O)O
C -4.23 1.50 -0.30
C -2.96 1.68 -0.65
C -1.83 1.55 0.32
O -0.91 0.60 -0.23
C 0.19 0.39 0.52
O 0.39 0.94 1.57
C 1.09 -0.60 -0.13
C 2.23 -0.97 0.46
B 3.20 -2.01 -0.19
O 4.37 -2.40 0.40
O 2.88 -2.54 -1.40
H -4.50 1.21 0.71
H -5.04 1.63 -1.01
H -2.70 1.96 -1.66
H -2.17 1.21 1.29
H -1.31 2.50 0.45
H 0.78 -1.00 -1.09
H 2.45 -0.51 1.42
H 4.53 -1.98 1.24
H 3.54 -3.16 -1.71

Harmonic vibrations (cm^-1): 27, 53, 58, 79, 109, 124, 169, 220, 244, 300, 352, 424, 488, 509, 520, 554, 620, 651, 730, 740, 850, 894, 938, 954, 960, 1007, 1014, 1020, 1029, 1034, 1044, 1189, 1197, 1271, 1272, 1318, 1338, 1379, 1394, 1440, 1470, 1507, 1688, 1703, 1778, 3059, 3112, 3139, 3148, 3172, 3201, 3243, 3862, 3895
Zero-point energy: 403.7 kJ/mol
Entropy at 298.15 K (vibrations below 60 cm^-1 counted as 60): 462.8 J/(mol K)
Rotational constants (GHz): 3.428, 0.355, 0.326

**C=CCOC(=O)/C=C/Br, C6H7BrO2**

16
C=CCOC(=O)/C=C/Br
C -2.66 0.12 1.84
C -1.39 -0.05 1.51
C -0.53 1.05 0.98
O -0.09 0.78 -0.37
C 0.95 -0.05 -0.47
O 1.50 -0.57 0.47
C 1.33 -0.23 -1.89
C 2.35 -1.03 -2.18
Br 2.93 -1.33 -3.93
H -3.26 -0.68 2.25
H -3.14 1.09 1.73
H -0.91 -1.02 1.62
H -1.10 1.98 0.91
H 0.35 1.20 1.60
H 0.76 0.29 -2.65
H 2.92 -1.54 -1.42

Harmonic vibrations (cm^-1): 39, 69, 85, 129, 144, 181, 231, 304, 360, 383, 491, 646, 705, 726, 782, 857, 912, 956, 961, 970, 991, 1025, 1039, 1177, 1195, 1259, 1309, 1314, 1334, 1398, 1464, 1493, 1655, 1696, 1774, 3079, 3144, 3147, 3184, 3222, 3225, 3241
Zero-point energy: 312.8 kJ/mol
Entropy at 298.15 K (vibrations below 60 cm^-1 counted as 60): 424.4 J/(mol K)
Rotational constants (GHz): 4.882, 0.309, 0.304